Conformers (computed, isolated molecules, atoms numbered as in the SMILES, hydrogens last, ±0.4 kJ/mol)

**C#C[C@H]1CCC[C@H](C(F)(F)C(=O)OC)O1**

conformer: shape | ΔE (kJ/mol)
1: C6-C7-C8-F9 -51°; C7-C8-C11-O12 124°; C8-C11-O13-C14 179°; C2 on C3 axial; C8 on C7 equatorial | 0.00
2: C6-C7-C8-F9 65°; C7-C8-C11-O12 -63°; C8-C11-O13-C14 -177°; C2 on C3 axial; C8 on C7 equatorial | 0.58
3: C6-C7-C8-F9 164°; C7-C8-C11-O12 70°; C8-C11-O13-C14 177°; C2 on C3 axial; C8 on C7 equatorial | 3.39
4: C6-C7-C8-F9 -177°; C7-C8-C11-O12 30°; C8-C11-O13-C14 -176°; C2 on C3 axial; C8 on C7 equatorial | 8.96
5: C6-C7-C8-F9 -65°; C7-C8-C11-O12 -117°; C8-C11-O13-C14 -180°; C2 on C3 axial; C8 on C7 equatorial | 9.10

**CP(C)CC(=O)/C=C(/O)c1ccc([N+](=O)[O-])cc1**

1: C1-P2-C4-C5 68°; P2-C4-C5-O6 -108°; C4-C5-C7-C8 179°; C7-C8-O9-H28 3°; C7-C8-C10-C11 -136° | 0.00
2: C1-P2-C4-C5 -171°; P2-C4-C5-O6 108°; C4-C5-C7-C8 -170°; C7-C8-O9-H28 -2°; C7-C8-C10-C11 -49° | 0.12
3: C1-P2-C4-C5 -46°; P2-C4-C5-O6 -83°; C4-C5-C7-C8 173°; C7-C8-O9-H28 -173°; C7-C8-C10-C11 60° | 0.62
4: C1-P2-C4-C5 176°; P2-C4-C5-O6 -96°; C4-C5-C7-C8 179°; C7-C8-O9-H28 -171°; C7-C8-C10-C11 58° | 1.08
5: C1-P2-C4-C5 174°; P2-C4-C5-O6 -95°; C4-C5-C7-C8 -163°; C7-C8-O9-H28 -170°; C7-C8-C10-C11 54° | 5.50

**COC(=O)n1cnc(CCc2nnon2)n1**

1: C1-O2-C3-O4 1°; O2-C3-N5-C6 179°; N7-C8-C9-C10 -69°; C8-C9-C10-C11 -65°; C9-C10-C11-N12 -71° | 0.00
2: C1-O2-C3-O4 0°; O2-C3-N5-C6 180°; N7-C8-C9-C10 -66°; C8-C9-C10-C11 -62°; C9-C10-C11-N12 -69° | 0.07
3: C1-O2-C3-O4 -1°; O2-C3-N5-C6 180°; N7-C8-C9-C10 76°; C8-C9-C10-C11 -61°; C9-C10-C11-N12 -64° | 2.09
4: C1-O2-C3-O4 0°; O2-C3-N5-C6 179°; N7-C8-C9-C10 -61°; C8-C9-C10-C11 177°; C9-C10-C11-N12 -65° | 2.36
5: C1-O2-C3-O4 0°; O2-C3-N5-C6 179°; N7-C8-C9-C10 173°; C8-C9-C10-C11 177°; C9-C10-C11-N12 -66° | 2.37

**C#CN1C[C@H](c2ccccc2)CC1=O**

1: C4-C5-C6-C7 118° | 0.00
2: C4-C5-C6-C7 -51° | 1.85
3: C4-C5-C6-C7 36° | 3.43

**CS[C@H]1CS[C@H](C#Cc2ccc(NC(C)=O)cc2)[C@H]1/C=N\O**

1: C1-S2-C3-C4 172°; C11-C12-N13-C14 3°; C12-N13-C14-C15 178°; C6-C19-C20-N21 -76°; C20-N21-O22-H40 -179° | 0.00
2: C1-S2-C3-C4 174°; C11-C12-N13-C14 -2°; C12-N13-C14-C15 -177°; C6-C19-C20-N21 -77°; C20-N21-O22-H40 -179° | 0.03
3: C1-S2-C3-C4 147°; C11-C12-N13-C14 -1°; C12-N13-C14-C15 -178°; C6-C19-C20-N21 -166°; C20-N21-O22-H40 177° | 1.13
4: C1-S2-C3-C4 64°; C11-C12-N13-C14 -3°; C12-N13-C14-C15 -177°; C6-C19-C20-N21 -76°; C20-N21-O22-H40 -178° | 2.85
5: C1-S2-C3-C4 64°; C11-C12-N13-C14 -2°; C12-N13-C14-C15 -177°; C6-C19-C20-N21 -76°; C20-N21-O22-H40 -178° | 3.28

**CS[C@H]1CS[C@H](C#Cc2ccc(NC(C)=O)cc2)[C@@H]1/C=N/O**

1: C1-S2-C3-C4 -74°; C11-C12-N13-C14 180°; C12-N13-C14-C15 -178°; C6-C19-C20-N21 116°; C20-N21-O22-H40 -180° | 0.00
2: C1-S2-C3-C4 -74°; C11-C12-N13-C14 -180°; C12-N13-C14-C15 180°; C6-C19-C20-N21 115°; C20-N21-O22-H40 180° | 0.17
3: C1-S2-C3-C4 -74°; C11-C12-N13-C14 2°; C12-N13-C14-C15 177°; C6-C19-C20-N21 116°; C20-N21-O22-H40 -180° | 0.18
4: C1-S2-C3-C4 167°; C11-C12-N13-C14 179°; C12-N13-C14-C15 -179°; C6-C19-C20-N21 -133°; C20-N21-O22-H40 -180° | 5.40
5: C1-S2-C3-C4 166°; C11-C12-N13-C14 -1°; C12-N13-C14-C15 -179°; C6-C19-C20-N21 -134°; C20-N21-O22-H40 -178° | 6.75